Calculated bonds broken and formed (gas phase, 298.15 K, bond dissociation enthalpies in kJ/mol, ±2 kJ/mol):

Cc1ccc(C=CC2CC2C)cc1 + Cl → Cc1ccc(Cl)cc1 + C=CC1CC1C: ΔH 48.6 kJ/mol
  broken: C-C in Cc1ccc(C=CC2CC2C)cc1 492.0, Cl-H in Cl 431.1
  formed: C-Cl in Cc1ccc(Cl)cc1 406.8, C-H in C=CC1CC1C 467.7